**Geometry and vibrations (computed, gas phase, Å, at the energy minimum)**

**C[C@H](CF)OC(=O)C[N+](=O)[O-], C5H8FNO4**

19
C5H8FNO4
C -0.2202 1.0905 -0.6827
H -1.1293 1.7889 -2.4815
H 0.6172 1.7848 -0.6487
O 1.6199 0.7957 1.2698
C -0.6568 0.8818 -2.1062
H -1.0196 1.6384 1.2293
C -1.3581 1.5538 0.1999
C 1.1328 -0.1818 0.7717
H 1.9575 -1.5678 2.1641
H -1.7130 2.5301 -0.1265
H -2.1835 0.8444 0.1602
H 2.1629 -2.0464 0.4477
C 1.5036 -1.5915 1.1796
O -0.6056 -2.0330 2.0006
O 0.2492 -0.1984 -0.2235
F 0.4366 0.6031 -2.9029
N 0.2857 -2.4468 1.2764
H -1.3514 0.0454 -2.1773
O 0.2721 -3.4913 0.6499

Frequencies (harmonic, cm-1): 11, 39, 66, 70, 97, 163, 206, 209, 256, 346, 402, 434, 457, 512, 580, 620, 700, 792, 858, 916, 954, 957, 994, 1021, 1091, 1126, 1156, 1194, 1215, 1292, 1310, 1341, 1351, 1397, 1412, 1422, 1444, 1464, 1500, 1507, 1509, 1622, 1812, 3052, 3065, 3102, 3118, 3124, 3136, 3148, 3193
Zero-point energy: 3.891 eV
Entropy at 298.15 K (vibrations below 60 cm^-1 counted as 60): 451.9 J/(mol K)
Rotational constants (GHz): 1.589, 0.664, 0.613

**C[C@H](CF)OC(=O)Cc1ccc(N)cc1, C11H14FNO2**

29
C11H14FNO2
H -4.5345 -2.0142 1.7472
C -0.4521 -1.4713 -0.5712
C -1.3220 -1.4371 1.6878
H 0.9507 3.7680 0.1495
H 1.9865 2.4964 -1.6245
C 2.0088 2.0726 -0.6203
H -3.7254 -2.3832 -0.4981
H 3.5548 3.3462 0.1357
H -1.1644 -1.2647 2.7447
H 0.4025 -1.6058 -2.5330
C -1.7084 -1.8699 -1.0182
H 1.5851 -1.7405 -1.2137
C 0.6780 -1.2395 -1.5474
F 0.9003 2.2586 1.4766
H -1.8720 -2.0319 -2.0755
C -0.2765 -1.2530 0.7956
C 3.3514 2.2807 0.0391
C 0.8651 2.6811 0.1559
N -3.6124 -2.0965 2.1414
H 3.3604 1.8339 1.0301
C -2.7595 -2.0613 -0.1305
C 0.9416 0.2392 -1.6653
H -3.5384 -1.5795 3.0018
H 0.6848 -0.9222 1.1652
O 0.4157 0.9777 -2.4584
O 1.8125 0.6493 -0.7216
H 4.1377 1.8293 -0.5608
H -0.0918 2.3834 -0.2675
C -2.5785 -1.8458 1.2354

Frequencies (harmonic, cm-1): 16, 29, 32, 77, 84, 127, 171, 183, 234, 246, 274, 277, 329, 348, 397, 415, 418, 439, 470, 520, 624, 636, 653, 666, 715, 747, 814, 830, 836, 852, 871, 901, 946, 955, 972, 976, 990, 1020, 1035, 1094, 1112, 1144, 1157, 1160, 1196, 1202, 1225, 1282, 1284, 1307, 1329, 1344, 1361, 1376, 1394, 1412, 1433, 1472, 1482, 1495, 1510, 1514, 1558, 1634, 1657, 1675, 1791, 3056, 3064, 3075, 3085, 3131, 3136, 3140, 3151, 3170, 3173, 3187, 3193, 3566, 3668
Zero-point energy: 6.479 eV
Entropy at 298.15 K (vibrations below 60 cm^-1 counted as 60): 510.0 J/(mol K)
Rotational constants (GHz): 1.044, 0.342, 0.288

**C[C@H](CF)OC(=O)Cc1ccccc1, C11H13FO2**

27
C11H13FO2
C -0.6175 0.1087 -2.5768
O -0.3487 -0.7719 1.3314
C -0.7196 0.0273 2.4692
H -1.1599 1.7637 1.2930
C 0.0451 -0.7253 -1.6774
C -0.7421 -1.6716 -0.8035
H -0.1048 -2.4803 -0.4521
C 0.0945 1.0163 -3.3520
H -1.6946 0.0491 -2.6628
C 0.1872 -0.4049 3.5882
H -0.4303 1.6569 -4.0464
F -0.0952 -1.7048 3.9640
C -0.5452 1.4967 2.1483
H 0.4964 1.7157 1.9158
H 3.2196 0.3312 -2.2441
O -2.4008 -0.4602 0.4576
H -1.7546 -0.1963 2.7220
C 1.4305 -0.6346 -1.5626
C -1.2888 -0.9160 0.3820
C 1.4778 1.0995 -3.2347
H -0.8528 2.1072 2.9962
H -1.5892 -2.0825 -1.3467
H 0.0383 0.2381 4.4554
C 2.1445 0.2715 -2.3388
H 1.2293 -0.3635 3.2726
H 1.9487 -1.2739 -0.8600
H 2.0323 1.8040 -3.8379

Frequencies (harmonic, cm-1): 14, 16, 37, 73, 93, 140, 182, 208, 210, 261, 305, 362, 410, 422, 456, 481, 509, 542, 628, 650, 706, 734, 784, 843, 859, 864, 911, 934, 952, 966, 988, 991, 1006, 1020, 1051, 1087, 1100, 1129, 1156, 1158, 1175, 1193, 1200, 1225, 1292, 1296, 1324, 1336, 1344, 1365, 1396, 1418, 1442, 1483, 1490, 1499, 1507, 1509, 1533, 1635, 1653, 1792, 3048, 3061, 3082, 3097, 3118, 3130, 3145, 3148, 3176, 3179, 3189, 3198, 3209
Zero-point energy: 6.021 eV
Entropy at 298.15 K (vibrations below 60 cm^-1 counted as 60): 487.0 J/(mol K)
Rotational constants (GHz): 1.289, 0.356, 0.339

**C[C@H](CF)OC(=O)Cc1ccco1, C9H11FO3**

24
C9H11FO3
C 0.4391 -2.5009 0.9161
C 0.3860 1.7840 -1.1197
C 0.8466 1.5022 -2.3626
H -1.2520 2.7048 -0.1037
H 3.4450 2.4559 -0.5792
H -1.9341 -2.7061 2.4020
H 0.5217 -3.2728 1.6800
C 2.5407 2.1565 -1.0748
C -1.0155 0.7626 0.6779
H 2.9612 1.6362 -3.1398
F -2.3682 -2.6909 0.4393
C -1.9446 -2.0054 1.5668
C -0.5552 -1.4526 1.3549
O 1.4106 2.1872 -0.3167
C -0.9533 1.7304 -0.4839
H 0.1157 -2.9629 -0.0129
O -0.5716 -0.4502 0.3193
H -1.6782 1.4091 -1.2312
H 0.2562 1.1560 -3.1920
H -0.2482 -0.9744 2.2857
O -1.4221 1.0393 1.7769
H 1.4166 -2.0494 0.7669
H -2.6548 -1.2065 1.7647
C 2.2584 1.7482 -2.3339

Frequencies (harmonic, cm-1): 12, 36, 51, 71, 92, 138, 182, 231, 254, 261, 317, 348, 422, 426, 579, 610, 633, 666, 696, 747, 791, 822, 857, 878, 900, 901, 929, 955, 972, 991, 1022, 1031, 1104, 1113, 1162, 1172, 1187, 1197, 1245, 1271, 1283, 1317, 1335, 1375, 1395, 1412, 1425, 1433, 1461, 1495, 1510, 1516, 1551, 1650, 1793, 3057, 3066, 3076, 3080, 3133, 3137, 3140, 3153, 3259, 3270, 3294
Zero-point energy: 5.201 eV
Entropy at 298.15 K (vibrations below 60 cm^-1 counted as 60): 474.0 J/(mol K)
Rotational constants (GHz): 1.504, 0.430, 0.397